Bonds broken and formed (computed, isolated molecules, 298.15 K, bond dissociation enthalpies in kcal/mol, from a machine-learned potential, ±0.6 kcal/mol)

COc1ccc(C=CCCl)cc1 + hydrogen bromide (Br) -> ClCBr + C=Cc1ccc(OC)cc1: ΔH 11.3 kcal/mol
  broken: C-C in COc1ccc(C=CCCl)cc1 99.6, Br-H in hydrogen bromide (Br) 87.2
  formed: C-Br in ClCBr 64.6, C-H in C=Cc1ccc(OC)cc1 110.9

C#CCSC(=O)Cc1ccc(C)cc1 + bromine (BrBr) -> Cc1ccc(CC(=O)SCBr)cc1 + bromoacetylene (C#CBr): ΔH 5.4 kcal/mol
  broken: C-C in C#CCSC(=O)Cc1ccc(C)cc1 116.7, Br-Br in bromine (BrBr) 46.0
  formed: C-Br in Cc1ccc(CC(=O)SCBr)cc1 62.0, C-Br in bromoacetylene (C#CBr) 95.3

CC(=O)Nc1ccc(C(=O)O)nc1 + hydrogen chloride (Cl) -> O=C(CCl)Nc1ccc(C(=O)O)nc1 + hydrogen ([H][H]): ΔH 17.7 kcal/mol
  broken: C-H in CC(=O)Nc1ccc(C(=O)O)nc1 98.1, Cl-H in hydrogen chloride (Cl) 103.0
  formed: C-Cl in O=C(CCl)Nc1ccc(C(=O)O)nc1 79.3, H-H in hydrogen ([H][H]) 104.1

COCC(=O)OCOC(C)=O + chloromethane (CCl) -> methyl acetate (COC(C)=O) + COCC(=O)OCCl: ΔH 4.4 kcal/mol
  broken: O-C in COCC(=O)OCOC(C)=O 89.7, C-Cl in chloromethane (CCl) 83.6
  formed: O-C in methyl acetate (COC(C)=O) 87.2, C-Cl in COCC(=O)OCCl 81.7